Computed conformers of CC(=O)C[C@@H](Nc1ccccc1)C(=O)O (isolated molecules, atoms numbered as in the SMILES, hydrogens last, ±0.1 kcal/mol)

conformer,shape,ΔE (kcal/mol)
1,C1-C2-C4-C5 -158°; C2-C4-C5-N6 -65°; C4-C5-N6-C7 -75°; C5-N6-C7-C8 134°; C4-C5-C13-O14 30°; hydrogen bond N6-H···O3 2.13 Å,0.00
2,C1-C2-C4-C5 -172°; C2-C4-C5-N6 61°; C4-C5-N6-C7 42°; C5-N6-C7-C8 -132°; C4-C5-C13-O14 28°,0.05
3,C1-C2-C4-C5 -156°; C2-C4-C5-N6 156°; C4-C5-N6-C7 -86°; C5-N6-C7-C8 14°; C4-C5-C13-O14 -120°; hydrogen bond N6-H···O14 2.11 Å; hydrogen bond O15-H···O3 1.74 Å,0.20
4,C1-C2-C4-C5 167°; C2-C4-C5-N6 -64°; C4-C5-N6-C7 -57°; C5-N6-C7-C8 154°; C4-C5-C13-O14 -136°,1.92